## Heats of reaction, calculated (gas phase, 298.15 K, ±3 kJ/mol)

| reaction | ΔH (kJ/mol) |
| --- | --- |
| S=CCc1cccs1 + chlorine (ClCl) -> S=CCc1sccc1Cl + hydrogen chloride (Cl) | -119.4 |
| S=CCc1cccs1 + chlorine (ClCl) -> S=CCc1ccc(Cl)s1 + hydrogen chloride (Cl) | -105.5 |
| S=CCc1cccs1 + methane (C) -> C=S + 2-ethylthiophene (CCc1cccs1) | 31.1 |
| S=CCc1cccs1 + nitric acid (O[N+](=O)[O-]) -> O=[N+]([O-])c1csc(CC=S)c1 + water (O) | -119.7 |